## Geometry of O=C(O)[C@]1(/N=C/c2cnoc2)CCCCCS1, C11H14N2O3S (computed, isolated molecules, Å, at the energy minimum)

31
O=C(O)[C@]1(/N=C/c2cnoc2)CCCCCS1
N 3.4448 -1.8264 3.7146
N 0.1133 0.4542 1.4338
H -0.7892 -1.9524 -2.5264
H 0.5850 -0.3662 -3.7250
C -0.1255 0.0406 -3.0028
C 0.6360 0.4702 -1.7487
H 1.0099 -0.4075 -1.2160
C -2.2753 -0.6333 -1.7477
C -0.8658 0.6697 0.3737
H -1.7420 -1.1357 -3.7507
H 0.6170 -1.4464 0.7983
H 2.5610 -2.9321 2.2244
H 1.5160 1.0311 -2.0653
H -0.9658 1.8738 -1.3823
O -1.7798 2.0191 2.1820
C -1.2287 -0.9898 -2.7968
H 0.4427 2.1418 -0.3822
H -0.9455 1.6145 2.4795
O -2.8244 2.0546 0.2186
C -0.1863 1.3623 -0.8181
O 3.2495 -0.5178 4.1636
S -1.7235 -0.8921 -0.0428
C 2.5965 -1.9843 2.7362
C 0.7896 -0.6246 1.4934
H -3.1314 -1.3023 -1.8330
H 2.0489 1.0729 3.6775
H -2.6537 0.3838 -1.8392
H -0.5528 0.9356 -3.4637
C 2.2921 0.0538 3.4353
C -1.9311 1.6484 0.9093
C 1.8186 -0.8154 2.5004

Rotational constants (GHz): 0.697, 0.254, 0.216